Molecules relaxed and distorted: calculated positions (Å); atoms in the order of the SMILES, hydrogens last

## C=C(/C=C\OC)C(C)C

Relaxed:
23
positions
C -2.604 0.204 -0.034
C -1.278 -0.012 -0.065
C -0.815 -1.367 -0.374
C 0.413 -1.824 -0.656
O 1.543 -1.070 -0.675
C 2.686 -1.768 -1.139
C -0.268 1.072 0.243
C -0.856 2.476 0.231
C 0.390 0.793 1.596
H -3.297 -0.603 -0.227
H -3.024 1.177 0.171
H -1.586 -2.126 -0.415
H 0.558 -2.875 -0.886
H 3.520 -1.077 -1.074
H 2.555 -2.085 -2.174
H 2.889 -2.640 -0.514
H 0.509 1.020 -0.521
H -0.063 3.206 0.389
H -1.587 2.609 1.029
H -1.342 2.700 -0.719
H -0.358 0.844 2.389
H 1.159 1.536 1.805
H 0.851 -0.192 1.621

255.8 kJ/mol higher:
23
positions
C -2.554 0.204 -0.019
C -1.257 -0.041 -0.038
C -0.848 -1.358 -0.336
C 0.536 -1.746 -0.596
O 1.549 -1.062 -0.651
C 2.701 -1.685 -1.188
C -0.295 0.998 0.172
C -0.849 2.567 0.294
C 0.433 0.747 1.617
H -3.351 -0.659 -0.259
H -3.009 1.145 0.207
H -1.625 -2.136 -0.423
H 0.553 -2.885 -0.853
H 3.491 -1.097 -1.095
H 2.539 -2.126 -2.138
H 2.855 -2.662 -0.485
H 0.485 0.989 -0.557
H -0.042 3.217 0.383
H -1.513 2.642 0.983
H -1.407 2.785 -0.708
H -0.352 0.885 2.377
H 1.193 1.501 1.813
H 0.903 -0.203 1.646

## Nc1nc(=O)[nH]cc1-c1ccncc1

Relaxed:
22
positions
N 0.544 -2.327 -0.070
C 0.767 -1.295 -0.920
N 1.409 -1.574 -2.026
C 1.662 -0.594 -2.950
O 2.221 -0.764 -4.012
N 1.243 0.706 -2.606
C 0.578 0.996 -1.468
C 0.288 0.025 -0.566
C -0.448 0.334 0.672
C -0.073 1.409 1.477
C -0.812 1.700 2.617
N -1.876 0.997 3.012
C -2.230 -0.035 2.241
C -1.562 -0.403 1.079
H 0.297 -2.144 0.885
H 1.035 -3.178 -0.282
H 1.433 1.416 -3.293
H 0.276 2.024 -1.325
H 0.797 2.003 1.230
H -0.531 2.533 3.249
H -3.099 -0.592 2.565
H -1.920 -1.236 0.491

289.3 kJ/mol higher:
22
positions
N 0.544 -2.327 -0.070
C 0.767 -1.295 -0.920
N 1.409 -1.574 -2.026
C 1.662 -0.594 -2.950
O 2.221 -0.764 -4.012
N 1.243 0.706 -2.606
C 0.578 0.996 -1.468
C 0.288 0.025 -0.566
C -0.448 0.334 0.672
C -0.073 1.409 1.477
C -0.896 1.450 2.427
N -1.876 0.997 3.012
C -2.230 -0.035 2.241
C -1.562 -0.403 1.079
H 0.297 -2.144 0.885
H 1.035 -3.178 -0.282
H 1.433 1.416 -3.293
H 0.276 2.024 -1.325
H 0.797 2.003 1.230
H -0.531 2.533 3.249
H -3.099 -0.592 2.565
H -1.920 -1.236 0.491

## CS(=O)(=O)CC(=O)/C=C(/O)[N+](=O)[O-]

Relaxed:
20
positions
C -1.204 -2.531 -1.523
S -0.052 -1.229 -1.814
O 1.029 -1.739 -2.600
O -0.777 -0.068 -2.244
C 0.592 -0.856 -0.187
C -0.474 -0.141 0.614
O -1.330 -0.760 1.201
C -0.548 1.350 0.519
C 0.238 2.217 1.152
O 0.143 3.542 1.099
N 1.327 1.750 2.026
O 1.992 2.625 2.568
O 1.500 0.550 2.148
H -1.927 -2.211 -0.779
H -1.686 -2.711 -2.482
H -0.662 -3.413 -1.197
H 0.881 -1.785 0.298
H 1.466 -0.239 -0.379
H -1.343 1.748 -0.095
H 0.838 3.899 1.675

241.6 kJ/mol higher:
20
positions
C -1.204 -2.531 -1.523
S -0.052 -1.229 -1.814
O 1.352 -1.892 -2.836
O -0.777 -0.068 -2.244
C 0.592 -0.856 -0.187
C -0.474 -0.141 0.614
O -1.330 -0.760 1.201
C -0.548 1.350 0.519
C 0.238 2.217 1.152
O 0.143 3.542 1.099
N 1.327 1.750 2.026
O 1.992 2.625 2.568
O 1.500 0.550 2.148
H -1.927 -2.211 -0.779
H -1.686 -2.711 -2.482
H -0.662 -3.413 -1.197
H 0.881 -1.785 0.298
H 1.466 -0.239 -0.379
H -1.343 1.748 -0.095
H 0.838 3.899 1.675

## C[S@@](=O)[C@@H](N)C(=O)NCC1CC1

754.9 kJ/mol higher:
26
positions
C -1.528 2.489 -2.016
S -0.642 1.732 -0.988
O -1.471 1.508 0.322
C -0.686 0.071 -1.525
N -0.018 0.012 -2.947
C -0.093 -1.129 -0.813
O 0.766 -1.684 -1.250
N -0.410 -1.092 0.449
C -0.089 -2.039 1.528
C 1.183 -1.307 2.480
C 0.923 0.260 2.710
C 2.092 -0.239 1.722
H -2.577 2.202 -2.260
H -1.624 3.585 -1.726
H -1.055 2.521 -3.114
H -1.866 -0.025 -1.719
H 0.577 -0.651 -2.882
H -0.595 -0.110 -3.683
H -1.157 -0.412 0.769
H 0.697 -2.859 1.017
H -0.771 -2.306 2.012
H 1.461 -1.772 3.155
H 1.164 0.442 3.784
H 0.085 0.813 2.188
H 2.030 0.048 0.728
H 3.092 -0.340 2.167

Relaxed:
26
positions
C -1.505 2.578 -2.101
S -0.557 1.685 -0.874
O -1.433 1.612 0.337
C -0.688 0.037 -1.694
N -0.042 0.101 -2.972
C -0.025 -1.017 -0.793
O 0.846 -1.743 -1.247
N -0.494 -1.062 0.465
C 0.072 -1.939 1.471
C 1.078 -1.256 2.369
C 0.952 0.199 2.722
C 2.064 -0.272 1.822
H -2.500 2.139 -2.148
H -1.567 3.605 -1.752
H -0.989 2.530 -3.056
H -1.764 -0.150 -1.739
H 0.693 -0.600 -2.984
H -0.684 -0.088 -3.725
H -1.111 -0.309 0.747
H 0.540 -2.768 0.944
H -0.748 -2.332 2.072
H 1.441 -1.902 3.158
H 1.203 0.495 3.729
H 0.159 0.773 2.262
H 1.995 -0.024 0.773
H 3.069 -0.292 2.216